Electron affinities of radicals, computed (gas phase, 298.15 K, from a machine-learned potential, ±0.02 eV):

| radical | anion | electron affinity (eV) |
| --- | --- | --- |
| C=C(C)C=C([O])CC | C=C(C)C=C([O-])CC | 1.863 |
| COC(=O)[CH]N=C=O | COC(=O)[CH-]N=C=O | 1.869 |
| [NH]c1ccc(Br)c(C(=O)O)c1 | [NH-]c1ccc(Br)c(C(=O)O)c1 | 2.296 |
| Cc1cccc2ccc([S])cc12 | Cc1cccc2ccc([S-])cc12 | 2.482 |
| [CH2]C(=O)Nc1nc(C=O)cs1 | [CH2-]C(=O)Nc1nc(C=O)cs1 | 2.547 |
| CC(=O)[N]c1nc(C=O)cs1 | CC(=O)[N-]c1nc(C=O)cs1 | 3.440 |
| Nc1ccc(Br)c(C([O])=O)c1 | Nc1ccc(Br)c(C(=O)[O-])c1 | 3.613 |
| [NH]S(=O)(=O)c1[nH]ncc1CNc1ccc2ccccc2c1 | [NH-]S(=O)(=O)c1[nH]ncc1CNc1ccc2ccccc2c1 | 4.003 |
| NS(=O)(=O)C1=C(CNc2ccc3ccccc3c2)C=N[N]1 | NS(=O)(=O)c1[n-]ncc1CNc1ccc2ccccc2c1 | 4.084 |